# Calculated heats of reaction (gas phase, 298.15 K, ±5 kJ/mol)

{"reaction": "O=S(=O)(c1ccncn1)C12CCCCNC1c1ccccc1O2 + ClCl = O=S(=O)(c1ccncn1)C12CCC(Cl)CNC1c1ccccc1O2 + Cl", "type": "chlorination of a saturated carbon", "heat_of_reaction_kj_per_mol": -137.4, "delta_g_kj_per_mol": -133.9}
{"reaction": "O=S(=O)(c1ccncn1)C12CCCCNC1c1ccccc1O2 + O[N+](=O)[O-] = O=[N+]([O-])c1cccc2c1C1NCCCCC1(S(=O)(=O)c1ccncn1)O2 + O", "type": "nitration of the aromatic ring with nitric acid", "heat_of_reaction_kj_per_mol": -122.8, "delta_g_kj_per_mol": -114.9}